**Geometry and vibrations (computed, isolated molecules, Å, at the energy minimum)**

COC(=O)[C@@H]1[C@@H](F)C[C@@H]1C(F)(F)F, C7H8F4O2:

21
COC(=O)[C@@H]1[C@@H](F)C[C@@H]1C(F)(F)F C7H8F4O2
H 1.1378 -1.8513 -2.2603
H 1.3071 0.6146 -1.7602
H 2.1204 -2.1777 -0.8102
H 1.4420 -0.3382 1.1225
O -0.1496 2.0742 -0.1642
C 0.0005 1.1351 0.5720
F -1.5580 -2.3510 -1.5197
H -0.9189 3.0423 2.1201
C 0.1611 -1.3789 -0.2712
C -1.4553 2.0977 2.1154
C -1.1521 -1.1953 -0.9798
H -2.2645 2.1473 1.3917
H -1.8353 1.8637 3.1025
F -2.1140 -0.7861 -0.1440
C 1.6942 -0.0630 -1.0036
C 0.8349 -0.0755 0.2579
O -0.5659 1.0239 1.7797
H 0.0166 -2.1620 0.4668
C 1.3560 -1.5382 -1.2439
F -1.0814 -0.2991 -1.9708
F 3.0244 0.2176 -0.8008

Harmonic vibrations (cm^-1): 42, 60, 76, 101, 136, 153, 175, 204, 243, 266, 327, 331, 434, 452, 485, 533, 586, 594, 658, 736, 799, 823, 849, 948, 968, 1010, 1034, 1058, 1097, 1124, 1144, 1164, 1186, 1201, 1216, 1221, 1243, 1245, 1270, 1296, 1311, 1377, 1425, 1432, 1481, 1492, 1497, 1508, 1802, 3068, 3096, 3105, 3130, 3134, 3152, 3164, 3186
Zero-point energy: 95.6 kcal/mol
Entropy at 298.15 K (vibrations below 60 cm^-1 counted as 60): 466.0 J/(mol K)
Rotational constants (GHz): 0.896, 0.778, 0.497

COC(=O)[C@H]1[C@H](C(F)(F)F)C[C@@H]1F, C7H8F4O2:

21
COC(=O)[C@H]1[C@H](C(F)(F)F)C[C@@H]1F C7H8F4O2
C 0.4075 -0.2292 -0.1673
F -0.2970 1.3638 2.3325
C -0.7544 2.4725 -2.3689
H 1.3917 0.2221 -0.0666
F -0.1834 -0.4286 3.5314
C 0.2371 0.1378 2.3950
H 0.0226 -2.9399 1.3407
C -0.1506 -0.6815 1.2024
C -0.5094 0.5790 -1.0351
C 0.5349 -1.7262 -0.4922
F 1.5634 0.2902 2.4958
H -0.3522 -2.0945 -1.0051
H -1.0838 1.8931 -3.2268
O -1.6517 0.2661 -1.2639
O 0.0835 1.6701 -1.5246
H -1.6225 2.8173 -1.8141
H 1.5565 -2.0237 1.3839
C 0.5378 -2.0478 1.0015
F 1.6434 -2.0943 -1.2092
H -0.1379 3.3069 -2.6798
H -1.2358 -0.7530 1.1700

Harmonic vibrations (cm^-1): 23, 48, 66, 96, 121, 153, 178, 217, 249, 277, 325, 343, 428, 448, 460, 505, 588, 601, 677, 742, 748, 849, 874, 952, 984, 1013, 1048, 1082, 1106, 1126, 1146, 1165, 1186, 1211, 1214, 1235, 1240, 1251, 1268, 1306, 1310, 1392, 1406, 1454, 1484, 1497, 1506, 1507, 1788, 3070, 3091, 3101, 3115, 3128, 3154, 3167, 3188
Zero-point energy: 95.6 kcal/mol
Entropy at 298.15 K (vibrations below 60 cm^-1 counted as 60): 469.1 J/(mol K)
Rotational constants (GHz): 0.978, 0.590, 0.437

CO[C@@](O)(Cc1ccc(C#N)cc1)c1ccco1, C14H13NO3:

31
CO[C@@](O)(Cc1ccc(C#N)cc1)c1ccco1 C14H13NO3
C 2.7562 0.1646 -2.4865
H -4.3843 2.7528 2.2242
O 0.3081 1.4000 0.8597
N 5.5871 -1.7977 -3.1293
H 1.1490 1.1145 0.4866
O -0.2643 -0.8069 1.3070
H 0.1493 -1.6161 3.1040
C -0.6695 -0.0194 -0.8618
C -2.3177 2.1107 1.5851
H 2.7872 -3.0888 -1.5210
H -1.6735 2.9522 1.7617
C 4.5298 -1.5018 -2.7607
O -2.9932 0.0676 0.9842
H -1.2755 -0.5539 3.1058
C -1.9325 0.9142 1.0799
C -0.2622 -0.6866 2.7238
H 3.3800 0.8918 -2.9853
C 2.4175 -2.0834 -1.6603
C 0.6765 -0.4257 -1.3890
H 0.5392 -2.4512 -0.7014
C -4.0769 0.7505 1.4446
H -5.0069 0.2136 1.4351
C -3.7266 2.0020 1.8247
C 1.1576 -1.7252 -1.2090
C 1.4891 0.5092 -2.0327
C -0.6151 0.3697 0.6236
C 3.2222 -1.1355 -2.2986
H -1.3893 -0.8298 -0.9627
H 0.3579 0.1489 3.0454
H 1.1230 1.5159 -2.1858
H -1.0423 0.8439 -1.4112

Harmonic vibrations (cm^-1): 30, 40, 50, 62, 83, 105, 133, 146, 160, 204, 237, 266, 294, 332, 361, 396, 409, 414, 431, 472, 499, 548, 557, 606, 611, 656, 677, 707, 731, 754, 774, 833, 842, 859, 860, 887, 896, 903, 918, 978, 993, 1002, 1026, 1042, 1047, 1098, 1108, 1131, 1170, 1187, 1196, 1200, 1217, 1222, 1234, 1236, 1252, 1271, 1315, 1325, 1352, 1404, 1426, 1444, 1475, 1484, 1502, 1518, 1547, 1550, 1610, 1646, 1660, 2281, 3034, 3071, 3109, 3129, 3153, 3182, 3200, 3209, 3214, 3263, 3281, 3293, 3787
Zero-point energy: 152.7 kcal/mol
Entropy at 298.15 K (vibrations below 60 cm^-1 counted as 60): 541.3 J/(mol K)
Rotational constants (GHz): 1.340, 0.189, 0.184

OB(O)CSSCC1CC1, C5H11BO2S2:

21
OB(O)CSSCC1CC1 C5H11BO2S2
S -0.5275 1.4548 1.3631
S -1.8396 -0.0744 1.0719
H -1.0787 -0.8548 3.4312
H 0.3894 2.9687 -0.1394
O -0.2831 -1.3939 3.4694
C 0.6904 1.3216 -2.6428
B 0.1003 -1.8003 2.2302
H 1.5823 0.7581 -0.6993
C -0.1527 2.0367 -0.3178
H -0.1546 -1.4503 0.0339
C -0.0292 0.1306 -2.0755
H -1.1091 0.1427 -2.0833
H 0.0896 2.1296 -3.0342
C 0.6616 1.0967 -1.1555
H 0.4180 -0.8413 -2.2198
O 1.2487 -2.5154 2.0909
H 1.6218 1.1547 -3.1608
H -1.4553 -2.3626 0.7824
H 1.6819 -2.6579 2.9356
C -0.7620 -1.5279 0.9322
H -1.0921 2.2846 -0.8126

Harmonic vibrations (cm^-1): 28, 41, 64, 83, 102, 164, 201, 236, 259, 339, 356, 407, 430, 492, 522, 590, 643, 711, 718, 784, 803, 814, 841, 846, 872, 942, 1000, 1030, 1049, 1051, 1079, 1111, 1121, 1142, 1182, 1204, 1223, 1260, 1269, 1379, 1410, 1418, 1453, 1458, 1475, 1517, 3031, 3035, 3094, 3129, 3143, 3147, 3167, 3229, 3242, 3806, 3851
Zero-point energy: 104.3 kcal/mol
Entropy at 298.15 K (vibrations below 60 cm^-1 counted as 60): 460.3 J/(mol K)
Rotational constants (GHz): 1.417, 0.601, 0.517